## Bond dissociation enthalpies, computed (isolated molecules, 298.15 K, ±0.5 kcal/mol)

### C#CC1CC(C#C)C(=O)O1

{"bond": "C-C", "radicals_formed": "[C]#C + C#CC1C[CH]OC1=O", "bond_dissociation_enthalpy_kcal_per_mol": 120.4}
{"bond": "C-C", "radicals_formed": "C#CC1C[CH]C(=O)O1 + [C]#C", "bond_dissociation_enthalpy_kcal_per_mol": 117.4}
{"bond": "C-H", "radicals_formed": "[C]#CC1CC(C#C)C(=O)O1 + hydrogen atom ([H])", "bond_dissociation_enthalpy_kcal_per_mol": 133.7}
{"bond": "C-H", "radicals_formed": "C#C[C]1CC(C#C)C(=O)O1 + hydrogen atom ([H])", "bond_dissociation_enthalpy_kcal_per_mol": 86.5}
{"bond": "C-H", "radicals_formed": "C#CC1[CH]C(C#C)C(=O)O1 + hydrogen atom ([H])", "bond_dissociation_enthalpy_kcal_per_mol": 102.1}
{"bond": "C-H", "radicals_formed": "C#C[C]1CC(C#C)OC1=O + hydrogen atom ([H])", "bond_dissociation_enthalpy_kcal_per_mol": 84.3}
{"bond": "C-H", "radicals_formed": "[C]#CC1CC(C#C)OC1=O + hydrogen atom ([H])", "bond_dissociation_enthalpy_kcal_per_mol": 133.9}

### C#CC1CC(C#N)C(=O)O1

{"bond": "C-C", "radicals_formed": "[C]#C + N#CC1C[CH]OC1=O", "bond_dissociation_enthalpy_kcal_per_mol": 120.6}
{"bond": "C-C", "radicals_formed": "C#CC1C[CH]C(=O)O1 + [C]#N", "bond_dissociation_enthalpy_kcal_per_mol": 110.5}
{"bond": "C-H", "radicals_formed": "[C]#CC1CC(C#N)C(=O)O1 + hydrogen atom ([H])", "bond_dissociation_enthalpy_kcal_per_mol": 134.0}
{"bond": "C-H", "radicals_formed": "C#C[C]1CC(C#N)C(=O)O1 + hydrogen atom ([H])", "bond_dissociation_enthalpy_kcal_per_mol": 87.8}
{"bond": "C-H", "radicals_formed": "C#CC1[CH]C(C#N)C(=O)O1 + hydrogen atom ([H])", "bond_dissociation_enthalpy_kcal_per_mol": 102.4}
{"bond": "C-H", "radicals_formed": "C#CC1C[C](C#N)C(=O)O1 + hydrogen atom ([H])", "bond_dissociation_enthalpy_kcal_per_mol": 88.9}

### C#CC1CC(C#N)OC1=O

{"bond": "C-C", "radicals_formed": "[C]#C + N#CC1C[CH]C(=O)O1", "bond_dissociation_enthalpy_kcal_per_mol": 117.0}
{"bond": "C-C", "radicals_formed": "C#CC1C[CH]OC1=O + [C]#N", "bond_dissociation_enthalpy_kcal_per_mol": 112.4}
{"bond": "C-H", "radicals_formed": "[C]#CC1CC(C#N)OC1=O + hydrogen atom ([H])", "bond_dissociation_enthalpy_kcal_per_mol": 134.2}
{"bond": "C-H", "radicals_formed": "C#C[C]1CC(C#N)OC1=O + hydrogen atom ([H])", "bond_dissociation_enthalpy_kcal_per_mol": 84.2}
{"bond": "C-H", "radicals_formed": "C#CC1[CH]C(C#N)OC1=O + hydrogen atom ([H])", "bond_dissociation_enthalpy_kcal_per_mol": 102.2}
{"bond": "C-H", "radicals_formed": "C#CC1C[C](C#N)OC1=O + hydrogen atom ([H])", "bond_dissociation_enthalpy_kcal_per_mol": 89.1}

### C#CC1CC(C(=O)O)C(=O)O1

{"bond": "C-C", "radicals_formed": "[C]#C + O=C(O)C1C[CH]OC1=O", "bond_dissociation_enthalpy_kcal_per_mol": 121.1}
{"bond": "C-C", "radicals_formed": "C#CC1C[CH]C(=O)O1 + O=[C]O", "bond_dissociation_enthalpy_kcal_per_mol": 86.4}
{"bond": "C-O", "radicals_formed": "C#CC1CC([C]=O)C(=O)O1 + hydroxyl radical ([OH])", "bond_dissociation_enthalpy_kcal_per_mol": 111.7}
{"bond": "C-H", "radicals_formed": "[C]#CC1CC(C(=O)O)C(=O)O1 + hydrogen atom ([H])", "bond_dissociation_enthalpy_kcal_per_mol": 134.1}
{"bond": "C-H", "radicals_formed": "C#C[C]1CC(C(=O)O)C(=O)O1 + hydrogen atom ([H])", "bond_dissociation_enthalpy_kcal_per_mol": 87.4}
{"bond": "C-H", "radicals_formed": "C#CC1[CH]C(C(=O)O)C(=O)O1 + hydrogen atom ([H])", "bond_dissociation_enthalpy_kcal_per_mol": 101.7}
{"bond": "C-H", "radicals_formed": "C#CC1C[C](C(=O)O)C(=O)O1 + hydrogen atom ([H])", "bond_dissociation_enthalpy_kcal_per_mol": 90.6}
{"bond": "O-H", "radicals_formed": "C#CC1CC(C([O])=O)C(=O)O1 + hydrogen atom ([H])", "bond_dissociation_enthalpy_kcal_per_mol": 112.4}

### C#CC1CC(C(=O)OC)C(=O)O1

{"bond": "C-C", "radicals_formed": "[C]#C + COC(=O)C1C[CH]OC1=O", "bond_dissociation_enthalpy_kcal_per_mol": 120.6}
{"bond": "C-C", "radicals_formed": "C#CC1C[CH]C(=O)O1 + CO[C]=O", "bond_dissociation_enthalpy_kcal_per_mol": 86.9}
{"bond": "C-O", "radicals_formed": "C#CC1CC([C]=O)C(=O)O1 + methoxy radical (C[O])", "bond_dissociation_enthalpy_kcal_per_mol": 102.4}
{"bond": "C-O", "radicals_formed": "C#CC1CC(C([O])=O)C(=O)O1 + methyl radical ([CH3])", "bond_dissociation_enthalpy_kcal_per_mol": 90.2}
{"bond": "C-H", "radicals_formed": "[C]#CC1CC(C(=O)OC)C(=O)O1 + hydrogen atom ([H])", "bond_dissociation_enthalpy_kcal_per_mol": 133.7}
{"bond": "C-H", "radicals_formed": "C#C[C]1CC(C(=O)OC)C(=O)O1 + hydrogen atom ([H])", "bond_dissociation_enthalpy_kcal_per_mol": 86.6}
{"bond": "C-H", "radicals_formed": "C#CC1[CH]C(C(=O)OC)C(=O)O1 + hydrogen atom ([H])", "bond_dissociation_enthalpy_kcal_per_mol": 102.0}
{"bond": "C-H", "radicals_formed": "C#CC1C[C](C(=O)OC)C(=O)O1 + hydrogen atom ([H])", "bond_dissociation_enthalpy_kcal_per_mol": 93.4}
{"bond": "C-H", "radicals_formed": "C#CC1CC(C(=O)O[CH2])C(=O)O1 + hydrogen atom ([H])", "bond_dissociation_enthalpy_kcal_per_mol": 100.1}

### C#CC1CC(C(=O)OC)OC1=O

{"bond": "C-C", "radicals_formed": "[C]#C + COC(=O)C1C[CH]C(=O)O1", "bond_dissociation_enthalpy_kcal_per_mol": 117.5}
{"bond": "C-C", "radicals_formed": "C#CC1C[CH]OC1=O + CO[C]=O", "bond_dissociation_enthalpy_kcal_per_mol": 89.1}
{"bond": "C-O", "radicals_formed": "C#CC1CC([C]=O)OC1=O + methoxy radical (C[O])", "bond_dissociation_enthalpy_kcal_per_mol": 101.3}
{"bond": "C-O", "radicals_formed": "C#CC1CC(C([O])=O)OC1=O + methyl radical ([CH3])", "bond_dissociation_enthalpy_kcal_per_mol": 90.3}
{"bond": "C-H", "radicals_formed": "[C]#CC1CC(C(=O)OC)OC1=O + hydrogen atom ([H])", "bond_dissociation_enthalpy_kcal_per_mol": 134.6}
{"bond": "C-H", "radicals_formed": "C#C[C]1CC(C(=O)OC)OC1=O + hydrogen atom ([H])", "bond_dissociation_enthalpy_kcal_per_mol": 84.3}
{"bond": "C-H", "radicals_formed": "C#CC1[CH]C(C(=O)OC)OC1=O + hydrogen atom ([H])", "bond_dissociation_enthalpy_kcal_per_mol": 101.2}
{"bond": "C-H", "radicals_formed": "C#CC1C[C](C(=O)OC)OC1=O + hydrogen atom ([H])", "bond_dissociation_enthalpy_kcal_per_mol": 89.8}
{"bond": "C-H", "radicals_formed": "C#CC1CC(C(=O)O[CH2])OC1=O + hydrogen atom ([H])", "bond_dissociation_enthalpy_kcal_per_mol": 100.1}